Geometry and vibrations, computed (isolated molecules, Å, at the energy minimum)

S=C(CC1CC1)c1ccncc1, C10H11NS:

23
S=C(CC1CC1)c1ccncc1 C10H11NS
H -1.7680 -0.1879 -3.4440
H -0.0136 2.7717 2.6609
N -0.4976 -1.7949 -3.2920
H 0.7471 3.6216 1.2416
C -0.7094 0.4502 1.3665
H 0.7888 -3.3495 -2.8965
H 2.4903 1.8051 1.1051
C 1.5862 1.6014 1.6571
C -1.1730 -0.7772 -2.7581
H 1.7093 0.9576 2.5164
C 0.3005 1.4729 0.8934
H -1.7067 0.7044 0.9986
C -0.3291 -0.9385 0.9224
C -0.3833 -1.2292 -0.5323
S 0.1631 -2.0526 2.0043
H -1.7200 0.3933 -1.0580
C 0.5472 2.6867 1.7417
H 0.3631 1.6107 -0.1773
C -1.1437 -0.4501 -1.4071
C 0.3245 -2.2965 -1.0882
H 0.9337 -2.9264 -0.4567
C 0.2389 -2.5307 -2.4518
H -0.7485 0.4582 2.4541

Harmonic vibrations (cm^-1): 24, 57, 65, 101, 178, 206, 298, 316, 381, 384, 420, 465, 527, 625, 675, 727, 753, 781, 808, 836, 851, 885, 889, 958, 968, 986, 1007, 1009, 1026, 1056, 1080, 1090, 1110, 1137, 1143, 1202, 1205, 1224, 1241, 1250, 1258, 1302, 1329, 1362, 1416, 1441, 1475, 1489, 1518, 1526, 1596, 1634, 3038, 3107, 3143, 3148, 3170, 3175, 3180, 3212, 3214, 3230, 3243
Zero-point energy: 117.4 kcal/mol
Entropy at 298.15 K (vibrations below 60 cm^-1 counted as 60): 437.6 J/(mol K)
Rotational constants (GHz): 1.259, 0.558, 0.438

CCO[C@@H](OC(=O)CCl)[C@@H]1C[C@@H](/C=N/c2ncsn2)COC[C@@H]1F, C14H19ClFN3O4S:

43
CCO[C@@H](OC(=O)CCl)[C@@H]1C[C@@H](/C=N/c2ncsn2)COC[C@@H]1F C14H19ClFN3O4S
N -2.6683 -3.5545 -4.1126
O 1.2332 2.3594 1.8069
O 2.0234 0.2275 -2.2885
H 0.4302 -0.5133 -3.2638
C 1.0705 2.7719 3.1636
S -3.2074 -5.6329 -2.8038
H -0.5551 -0.7897 0.4652
H 0.4427 0.5116 2.2054
H -4.2470 -4.7296 -4.8578
O -1.5738 0.7848 3.2300
C 2.3163 0.2890 0.1618
H -1.1550 -2.8019 -0.7917
H 3.7345 0.7352 -1.3968
C -1.8493 -3.6711 -3.0222
C -0.5966 -2.3762 -1.6305
C 2.9252 0.0281 -1.2265
H 3.3457 -0.9828 -1.2362
C 2.1086 3.8266 3.4499
C 0.4802 -1.3953 -1.2962
H 1.1860 1.9056 3.8196
H 3.1103 3.4209 3.3218
Cl -3.7869 0.8465 0.4539
H 1.2056 -1.9494 -0.6922
H 0.0628 3.1692 3.3057
O -0.9291 1.7403 1.2817
C 1.1666 -0.8724 -2.5491
C -3.2080 1.8261 1.8224
F 2.3645 -0.8817 0.9376
C -3.4855 -4.5714 -4.1102
C -0.1110 -0.2964 -0.4043
H 0.8790 1.6224 -0.5982
H 1.9879 4.6716 2.7755
N -1.9835 -4.7066 -2.2169
C -1.8200 1.3789 2.2140
C 0.8820 0.7745 0.0872
H -3.2032 2.8635 1.5035
H 2.9220 1.0139 0.7015
H -0.9304 0.1987 -0.9261
C 0.4410 1.2928 1.4428
N -0.8615 -2.7029 -2.8330
H 1.7282 -1.6827 -3.0238
H 2.0061 4.1816 4.4740
H -3.8806 1.6702 2.6564

Harmonic vibrations (cm^-1): 13, 20, 24, 28, 45, 50, 62, 63, 73, 78, 99, 112, 138, 154, 163, 175, 193, 218, 234, 246, 259, 273, 290, 340, 362, 371, 376, 428, 469, 489, 501, 515, 516, 551, 602, 606, 636, 664, 714, 741, 758, 793, 812, 818, 824, 853, 864, 871, 878, 894, 914, 927, 941, 960, 966, 979, 984, 1005, 1050, 1062, 1075, 1082, 1112, 1132, 1154, 1157, 1173, 1176, 1184, 1194, 1207, 1242, 1253, 1282, 1284, 1293, 1314, 1317, 1330, 1330, 1340, 1353, 1354, 1369, 1382, 1386, 1393, 1398, 1413, 1419, 1426, 1436, 1442, 1462, 1477, 1489, 1494, 1494, 1499, 1507, 1508, 1528, 1705, 1800, 3019, 3023, 3025, 3028, 3036, 3051, 3052, 3068, 3073, 3084, 3096, 3098, 3111, 3115, 3125, 3133, 3138, 3191, 3233
Zero-point energy: 211.7 kcal/mol
Entropy at 298.15 K (vibrations below 60 cm^-1 counted as 60): 704.2 J/(mol K)
Rotational constants (GHz): 0.288, 0.102, 0.083